Electron affinities of radicals (calculated, isolated molecules, 298.15 K, machine-learned potential, ±2 kJ/mol)

radical: anion | electron affinity (kJ/mol)
COC(=O)N[CH]C(C)=O: COC(=O)N[CH-]C(C)=O | 167
[CH2]C(=O)CNC(=O)OC: [CH2-]C(=O)CNC(=O)OC | 224
COC(=O)[N]CC(C)=O: COC(=O)[N-]CC(C)=O | 294